A distorted molecule, calculated positions (Å) and forces (kJ/mol/Å, ±0.9). Atoms in the order of the SMILES, hydrogens last

C/N=C(\F)Cc1ccc(C#N)cc1

Energy above the relaxed shape: 619.0 kJ/mol

atom x y z Fx Fy Fz
C1 -0.743 -1.214 -3.662 -642.7 -321.9 52.1
N2 -1.229 -1.410 -2.265 195.1 -29.3 88.6
C3 -0.361 -1.562 -1.365 198.0 32.2 -163.2
F4 1.120 -1.557 -1.724 -266.3 -5.5 79.8
C5 -0.528 -1.672 0.111 269.9 -55.1 27.7
C6 -0.077 -0.425 0.817 153.4 180.1 105.2
C7 1.262 -0.304 1.536 -556.5 -443.0 -508.4
C8 1.574 0.858 2.028 -74.8 188.0 88.3
C9 0.812 2.006 2.159 -653.5 -1233.9 -964.0
C10 1.049 3.008 2.757 613.5 2121.6 1114.7
N11 1.435 4.227 3.327 -309.4 -941.6 -423.3
C12 -0.478 1.835 1.341 186.6 465.1 348.8
C13 -0.927 0.758 0.780 47.0 -508.6 -273.1
H14 -1.318 -2.139 -4.246 172.3 250.8 104.6
H15 -1.216 -0.302 -3.894 -38.7 95.4 -98.0
H16 0.236 -1.195 -3.775 421.8 -15.2 -45.7
H17 0.160 -2.508 0.535 -168.5 86.5 -87.7
H18 -1.574 -1.761 0.197 -114.7 -72.5 70.6
H19 1.820 -1.246 1.392 28.0 98.4 81.1
H20 2.315 0.804 2.651 482.5 27.1 294.7
H21 -1.144 2.670 1.366 -4.2 75.3 -9.7
H22 -1.796 0.746 0.068 61.1 6.1 117.0

Bond to hydrogen, length, relaxed length, force on H away from its neighbour:
C1–H14 1.236 1.088 -317.3
C1–H15 1.053 1.088 121.6
C1–H16 0.986 1.089 423.9
C5–H17 1.163 1.091 -193.9
C5–H18 1.053 1.086 125.8
C7–H19 1.104 1.081 -80.4
C8–H20 0.970 1.080 556.6
C12–H21 1.068 1.080 61.2
C13–H22 1.123 1.081 -121.5